## Conformers, computed (isolated molecules, atoms numbered as in the SMILES, hydrogens last, ±0.1 kcal/mol)

### O/C(=C\S)C[C@@H]1CO1

| conformer | shape | relative energy (kcal/mol) |
| --- | --- | --- |
| 1 | H9-O1-C2-C3 157°; C2-C3-S4-H11 0°; O1-C2-C5-C6 58°; C2-C5-C6-C7 24°; hydrogen bond O1-H···O8 1.89 Å | 0.00 |
| 2 | H9-O1-C2-C3 0°; C2-C3-S4-H11 100°; O1-C2-C5-C6 65°; C2-C5-C6-C7 -93° | 0.16 |
| 3 | H9-O1-C2-C3 1°; C2-C3-S4-H11 98°; O1-C2-C5-C6 -63°; C2-C5-C6-C7 -94° | 0.28 |
| 4 | H9-O1-C2-C3 -166°; C2-C3-S4-H11 3°; O1-C2-C5-C6 -59°; C2-C5-C6-C7 134°; hydrogen bond O1-H···O8 1.99 Å | 0.81 |

### N#CC/C=C/Cl

| conformer | shape | relative energy (kcal/mol) |
| --- | --- | --- |
| 1 | C2-C3-C4-C5 -1° | 0.00 |
| 2 | C2-C3-C4-C5 122° | 0.87 |

### CS[C@@H]1C[C@@H](S)C(=O)O1

| conformer | shape | relative energy (kcal/mol) |
| --- | --- | --- |
| 1 | C1-S2-C3-C4 175°; C4-C5-S6-H17 156° | 0.00 |
| 2 | C1-S2-C3-C4 -174°; C4-C5-S6-H17 162° | 0.26 |
| 3 | C1-S2-C3-C4 59°; C4-C5-S6-H17 162° | 1.25 |
| 4 | C1-S2-C3-C4 175°; C4-C5-S6-H17 -63° | 1.43 |
| 5 | C1-S2-C3-C4 -174°; C4-C5-S6-H17 63° | 2.07 |

### CS[C@@H]1C[C@H](S)C(=O)O1

| conformer | shape | relative energy (kcal/mol) |
| --- | --- | --- |
| 1 | C1-S2-C3-C4 -174°; C4-C5-S6-H17 -154° | 0.00 |
| 2 | C1-S2-C3-C4 59°; C4-C5-S6-H17 -153° | 0.60 |
| 3 | C1-S2-C3-C4 -175°; C4-C5-S6-H17 -77° | 1.22 |
| 4 | C1-S2-C3-C4 -175°; C4-C5-S6-H17 60° | 1.46 |
| 5 | C1-S2-C3-C4 -179°; C4-C5-S6-H17 70° | 2.38 |

### CS[C@@H](Cc1ccc([N+](=O)[O-])cc1)OC(C)=O

| conformer | shape | relative energy (kcal/mol) |
| --- | --- | --- |
| 1 | C1-S2-C3-C4 174°; S2-C3-C4-C5 -179°; C3-C4-C5-C6 80°; C7-C8-N9-O10 -179°; S2-C3-O14-C15 112° | 0.00 |
| 2 | C1-S2-C3-C4 170°; S2-C3-C4-C5 -75°; C3-C4-C5-C6 105°; C7-C8-N9-O10 -180°; S2-C3-O14-C15 157° | 0.42 |
| 3 | C1-S2-C3-C4 -58°; S2-C3-C4-C5 -175°; C3-C4-C5-C6 84°; C7-C8-N9-O10 -179°; S2-C3-O14-C15 114° | 0.91 |
| 4 | C1-S2-C3-C4 173°; S2-C3-C4-C5 -68°; C3-C4-C5-C6 107°; C7-C8-N9-O10 -178°; S2-C3-O14-C15 108° | 1.01 |
| 5 | C1-S2-C3-C4 170°; S2-C3-C4-C5 65°; C3-C4-C5-C6 89°; C7-C8-N9-O10 178°; S2-C3-O14-C15 157° | 1.08 |

### CCc1ccnc(Cl)c1

| conformer | shape | relative energy (kcal/mol) |
| --- | --- | --- |
| 1 | C1-C2-C3-C4 89° | 0.00 |
| 2 | C1-C2-C3-C4 0° | 0.67 |